## Enthalpies of isomers (calculated, gas phase, 298.15 K)

### C16H14N2 (±1.2 kJ/mol)

isomer                          ΔH relative to the lowest isomer listed (kJ/mol)
N#Cc1ccc(C/C=C/c2ccc(N)cc2)cc1  0.0
N#Cc1ccc(C/C=C\c2ccc(N)cc2)cc1  6.2

### C13H16N6O4S (±1.4 kJ/mol)

isomer                                             ΔH relative to the lowest isomer listed (kJ/mol)
CC(=O)N[C@@](O)(NC[C@H](C)OC(=O)c1nnsn1)c1ccccn1   0.0
CC(=O)N[C@@](O)(NC[C@@H](C)OC(=O)c1nnsn1)c1ccccn1  2.6

### C11H20O (±0.9 kJ/mol)

isomer                      ΔH relative to the lowest isomer listed (kJ/mol)
C1CC[C@@H]2CCOCC[C@H]2CC1   0.0
C1CC[C@@H]2CCOCC[C@@H]2CC1  6.7

### C5H3ClN2O (±1.7 kJ/mol)

isomer           ΔH relative to the lowest isomer listed (kJ/mol)
O=Cc1cc(Cl)ncn1  0.0
O=Cc1ccnc(Cl)n1  3.5
O=Cc1cnc(Cl)nc1  7.7
O=Cc1nccc(Cl)n1  11.0
O=Cc1cnc(Cl)cn1  19.2
O=Cc1ncc(Cl)cn1  23.2
O=Cc1ccc(Cl)nn1  93.6

### C11H11ClO2 (±1 kJ/mol)

isomer                                ΔH relative to the lowest isomer listed (kJ/mol)
O[C@@H](/C=C/[C@H]1CO1)c1ccc(Cl)cc1   0.0
O[C@@H](/C=C/[C@@H]1CO1)c1ccc(Cl)cc1  0.3
O[C@@H](/C=C\[C@@H]1CO1)c1ccc(Cl)cc1  3.9
O[C@@H](/C=C\[C@H]1CO1)c1ccc(Cl)cc1   6.2

### C6H11OP (±0.8 kJ/mol)

isomer                   ΔH relative to the lowest isomer listed (kJ/mol)
C=C(C)C[P@@H][C@@H]1CO1  0.0
C=C(C)C[P@@H][C@H]1CO1   1.1